Bond lengths and angles of CO[C@@H](Nc1ccncc1)C(=O)O, computed (isolated molecules, atoms numbered as in the SMILES, hydrogens last):

bond: length (Å)
C1-O2: 1.427
O2-C3: 1.418
C3-N4: 1.418
N4-C5: 1.384
C5:C6: 1.397
C6:C7: 1.383
C7:N8: 1.338
N8:C9: 1.333
C9:C10: 1.390
C3-C11: 1.537
C11=O12: 1.198
C11-O13: 1.334
C10:C5: 1.395

angle: value (degrees)
C1-O2-C3: 113.7
O2-C3-N4: 115.1
O2-C3-C11: 109.7
N4-C3-C11: 108.1
C3-N4-C5: 121.4
N4-C5-C6: 120.2
N4-C5-C10: 122.2
C6-C5-C10: 117.6
C5-C6-C7: 118.9
C6-C7-N8: 124.4
C7-N8-C9: 115.9
N8-C9-C10: 124.8
C9-C10-C5: 118.4
C3-C11-O12: 123.5